**Conformers of CC(C)(C)[C@@H]1CCC[C@H]([N+](=O)[O-])[C@@H]1Oc1snnc1Cl (calculated, isolated molecules, atoms numbered as in the SMILES, hydrogens last, from a machine-learned potential, ±0.4 kJ/mol)**

conformer: shape, relative energy (kJ/mol)
1: C1-C2-C5-C6 -73°; C8-C9-N10-O11 171°; C9-C13-O14-C15 113°; C13-O14-C15-S16 -16°; C2 on C5 equatorial; N10 on C9 equatorial; O14 on C13 axial, 0.0
2: C1-C2-C5-C6 -169°; C8-C9-N10-O11 -9°; C9-C13-O14-C15 119°; C13-O14-C15-S16 -16°, 22.0